Bonds broken and formed, calculated (gas phase, 298.15 K, bond dissociation enthalpies in kJ/mol, ±2 kJ/mol)

CN(C)C1CCCC1N(C)C + ClCl (chlorine) -> Cl (hydrogen chloride) + CN(C)C1CCCC1N(C)CCl; broken H-C in CN(C)C1CCCC1N(C)C 387.6, Cl-Cl in ClCl (chlorine) 242.0; formed H-Cl in Cl (hydrogen chloride) 431.1, C-Cl in CN(C)C1CCCC1N(C)CCl 339.0; ΔH 629.6 - 770.1 = -140.5 kJ/mol